## Calculated tautomeric equilibria (gas phase, 298.15 K, ±1.2 to 3 kJ/mol)

tautomer A,tautomer B,ΔH (A to B) (kJ/mol),ΔG (A to B) (kJ/mol)
Oc1cc[nH]c1,OC1=CN=CC1,52,53
Oc1cc[nH]c1,OC1=CC=NC1,35,37
Oc1cc[nH]c1,O=C1CC=NC1,11,12
Oc1cc[nH]c1,O=C1C=CNC1,-1,1
Oc1ccc(CSc2ccccc2)cn1,O=c1ccc(CSc2ccccc2)c[nH]1,1,1
Oc1ccc(O)c(O)c1,O=C1C=CC(O)C(=O)C1,53,53
Oc1ccc(O)c(O)c1,O=C1CC=C(O)C(=O)C1,26,26
Oc1ccc(O)c(O)c1,O=C1CCC(=O)C(=O)C1,51,48
Oc1ccc(O)c(O)c1,O=C1CC(O)=CC=C1O,47,47
Oc1ccc2n[nH]cc2n1,O=C1CC=C2N=NC=C2N1,106,101
Oc1ccc2n[nH]cc2n1,Oc1ccc2nncc-2[nH]1,102,101
Oc1ccc2n[nH]cc2n1,O=c1ccc2n[nH]cc2[nH]1,-6,-8
Oc1cccc(C=Nc2cccc3ncncc23)c1,O=C1C=CC=C(C=Nc2cccc3ncncc23)C1,70,67
Oc1cccc(CCl)c1OC(F)(F)F,O=C1C=CC=C(CCl)C1OC(F)(F)F,89,87
Oc1cccc(CNC2CCc3nnsc3N2)c1,O=C1C=CC=C(CNC2CCC3=NNSC3=N2)C1,130,123
Oc1cccc(CNC2CCc3nnsc3N2)c1,Oc1cccc(CNC2CCC3=NNSC3=N2)c1,60,57
Oc1cccc(CNC2CCc3nnsc3N2)c1,O=C1C=CC=C(CNC2CCc3nnsc3N2)C1,79,77
Oc1cccc(F)c1OC1CCC2CCC2OC1,O=C1C=CC=C(F)C1OC1CCC2CCC2OC1,114,110
Oc1ccccc1C(O)C1CCC(C(F)F)C1,O=C1CC=CC=C1C(O)C1CCC(C(F)F)C1,79,75
Oc1ccn(C(F)F)n1,O=c1ccn(C(F)F)[nH]1,30,31
Oc1ccnn1C(F)F,O=c1cc[nH]n1C(F)F,2,3
Oc1ccnn1C(F)F,O=C1CC=NN1C(F)F,-13,-14